**Calculated bonds broken and formed (gas phase, 298.15 K, bond dissociation enthalpies in kJ/mol, ±2 kJ/mol)**

CCC(=NC)B(O)O + S -> CCS + CN=CB(O)O; broken C-C in CCC(=NC)B(O)O 347.8, S-H in S 380.5; formed C-S in CCS 310.7, C-H in CN=CB(O)O 393.5; ΔH 728.3 - 704.2 = 24.1 kJ/mol